## Isomers, computed (gas phase, 298.15 K)

### C15H16ClN3O (±0.013 eV)

| isomer | relative enthalpy (eV) |
| --- | --- |
| Cc1cc2c(cc1Cl)CC[C@@H]([C@H](O)c1nccnn1)C2 | 0.004 |
| Cc1cc2c(cc1Cl)CC[C@@H]([C@@H](O)c1nccnn1)C2 | 0.000 |

### C20H22N4 (±0.015 eV)

| isomer | relative enthalpy (eV) |
| --- | --- |
| C=C[C@@H]1CCCCC[C@H]1/C=N\c1nc2c(ccc3cccnc32)[nH]1 | 0.043 |
| C=C[C@@H]1CCCCC[C@@H]1/C=N\c1nc2c(ccc3cccnc32)[nH]1 | 0.104 |
| C=C[C@@H]1CCCCC[C@@H]1/C=N/c1nc2c(ccc3cccnc32)[nH]1 | 0.007 |
| C=C[C@@H]1CCCCC[C@H]1/C=N/c1nc2c(ccc3cccnc32)[nH]1 | 0.000 |

### C5H4F3NO3S (±0.02 eV)

| isomer | relative enthalpy (eV) |
| --- | --- |
| CS(=O)(=O)c1nc(C(F)(F)F)co1 | 0.040 |
| CS(=O)(=O)c1coc(C(F)(F)F)n1 | 0.000 |

### C8H10O2 (±0.009 eV)

| isomer | relative enthalpy (eV) |
| --- | --- |
| C#CC[C@@H](CC=O)[C@@H]1CO1 | 0.013 |
| C#CC[C@@H](CC=O)[C@H]1CO1 | 0.000 |

### C9H19OP (±0.02 eV)

| isomer | relative enthalpy (eV) |
| --- | --- |
| CO[C@H]1CC[C@H](P(C)C)CC1 | 0.089 |
| CP(C)[C@@H](O)CC1CCCC1 | 0.000 |

### C10H12N2O (±0.01 eV)

| isomer | relative enthalpy (eV) |
| --- | --- |
| O/N=C\N1CCc2ccccc2C1 | 0.122 |
| O/N=C/N1CCc2ccccc2C1 | 0.000 |

### C13H19NO (±0.011 eV)

| isomer | relative enthalpy (eV) |
| --- | --- |
| CC(C)[C@@H]1CCC[C@@H]1Oc1cccnc1 | 0.018 |
| CC(C)[C@@H]1CCC[C@H]1Oc1cccnc1 | 0.000 |

### C6H11BrO3 (±0.009 eV)

| isomer | relative enthalpy (eV) |
| --- | --- |
| CC(=O)C[C@@H](O)[C@H](O)CBr | 0.049 |
| CC(=O)C[C@@H](O)[C@@H](O)CBr | 0.000 |